## Proton affinities, computed (gas phase, 298.15 K, machine-learned potential, ±1.8 kJ/mol)

### O=C(F)CBr

ion formed: atom, proton affinity (kJ/mol)
[OH+]=C(F)CBr: O, 714.1

### O=C(F)CC1CO1

O=C(F)CC1C[OH+]1: O, 797.8

### O=C(F)CCF

[OH+]=C(F)CCF: O, 733.8